# Computed bond dissociation enthalpy by substituent (gas phase, 298.15 K, machine-learned potential, ±1.9 kJ/mol)

substituent	molecule	product	bond dissociation enthalpy (kJ/mol)
carboxy	CC(=O)OC(CCCO)C(=O)O	CC(=O)O[CH]C(=O)O + [CH2]CCO	351.4
dimethylphosphino	CC(=O)OC(CCCO)P(C)C	CC(=O)O[CH]P(C)C + [CH2]CCO	358.4
H	CC(=O)OCCCCO	[CH2]OC(C)=O + [CH2]CCO	376.0
hydroxy	CC(=O)OC(O)CCCO	CC(=O)O[CH]O + [CH2]CCO	384.8
nitro	CC(=O)OC(CCCO)[N+](=O)[O-]	CC(=O)O[CH][N+](=O)[O-] + [CH2]CCO	391.3

substituent	molecule	product	bond dissociation enthalpy (kJ/mol)
hydroxymethyl	CC(C)CCO	[CH2]C(C)CCO + [H]	423.7
formyl	CC(C)CC=O	[CH2]C(C)CC=O + [H]	425.9
methylthio	CSCC(C)C	[CH2]C(C)CSC + [H]	426.1
methoxycarbonyl	COC(=O)CC(C)C	[CH2]C(C)CC(=O)OC + [H]	426.2
trifluoromethyl	CC(C)CC(F)(F)F	[CH2]C(C)CC(F)(F)F + [H]	427.3

substituent	molecule	product	bond dissociation enthalpy (kJ/mol)
4-(trifluoromethyl)phenyl	FC(F)(F)c1ccc(C2COOC2)cc1	FC(F)(F)c1ccc([C]2COOC2)cc1 + [H]	365.8
methoxycarbonyl	COC(=O)C1COOC1	COC(=O)[C]1COOC1 + [H]	389.3
mercapto	SC1COOC1	S[C]1COOC1 + [H]	394.2
dimethylphosphino	CP(C)C1COOC1	CP(C)[C]1COOC1 + [H]	394.9
carbamoyl	NC(=O)C1COOC1	NC(=O)[C]1COOC1 + [H]	397.3